## Bond dissociation enthalpies (computed, gas phase, 298.15 K, from a machine-learned potential, ±2 kJ/mol)

### CCC1CCC(=O)C(OC(C)=O)C1

| bond | radicals formed | bond dissociation enthalpy (kJ/mol) |
| --- | --- | --- |
| C-O | CCC1C[CH]C(=O)CC1 + CC([O])=O | 338.1 |
| C-C | ethyl radical ([CH2]C) + CC(=O)OC1C[CH]CCC1=O | 368.6 |
| C-C | methyl radical ([CH3]) + [CH2]C1CCC(=O)C(OC(C)=O)C1 | 374.9 |
| C-H | CCC1CCC(=O)[C](OC(C)=O)C1 + hydrogen atom ([H]) | 376.4 |
| C-H | CCC1C[CH]C(=O)C(OC(C)=O)C1 + hydrogen atom ([H]) | 388.3 |
| C-C | CCC1CCC(=O)C(O[C]=O)C1 + methyl radical ([CH3]) | 399.6 |
| C-H | CC[C]1CCC(=O)C(OC(C)=O)C1 + hydrogen atom ([H]) | 408.4 |
| C-H | [CH2]C(=O)OC1CC(CC)CCC1=O + hydrogen atom ([H]) | 413.2 |
| C-H | C[CH]C1CCC(=O)C(OC(C)=O)C1 + hydrogen atom ([H]) | 413.7 |
| C-O | CCC1CCC(=O)C([O])C1 + acetyl radical (C[C]=O) | 414.1 |
| C-H | CCC1[CH]CC(=O)C(OC(C)=O)C1 + hydrogen atom ([H]) | 414.2 |
| C-H | CCC1[CH]C(OC(C)=O)C(=O)CC1 + hydrogen atom ([H]) | 416.7 |
| C-H | [CH2]CC1CCC(=O)C(OC(C)=O)C1 + hydrogen atom ([H]) | 422.7 |

### CCC1CCC(=O)C(OC)C1

| bond | radicals formed | bond dissociation enthalpy (kJ/mol) |
| --- | --- | --- |
| C-O | CCC1C[CH]C(=O)CC1 + methoxy radical (C[O]) | 322.4 |
| C-O | CCC1CCC(=O)C([O])C1 + methyl radical ([CH3]) | 344.2 |
| C-H | CCC1CCC(=O)[C](OC)C1 + hydrogen atom ([H]) | 345.0 |
| C-C | ethyl radical ([CH2]C) + COC1C[CH]CCC1=O | 369.0 |
| C-C | methyl radical ([CH3]) + [CH2]C1CCC(=O)C(OC)C1 | 374.2 |
| C-H | CCC1C[CH]C(=O)C(OC)C1 + hydrogen atom ([H]) | 383.1 |
| C-H | [CH2]OC1CC(CC)CCC1=O + hydrogen atom ([H]) | 403.0 |
| C-H | CC[C]1CCC(=O)C(OC)C1 + hydrogen atom ([H]) | 410.7 |
| C-H | CCC1[CH]CC(=O)C(OC)C1 + hydrogen atom ([H]) | 412.8 |
| C-H | C[CH]C1CCC(=O)C(OC)C1 + hydrogen atom ([H]) | 413.4 |
| C-H | CCC1[CH]C(OC)C(=O)CC1 + hydrogen atom ([H]) | 417.0 |
| C-H | [CH2]CC1CCC(=O)C(OC)C1 + hydrogen atom ([H]) | 423.8 |

### CCC1CCC(=O)C(SC)C1

| bond | radicals formed | bond dissociation enthalpy (kJ/mol) |
| --- | --- | --- |
| C-S | CCC1C[CH]C(=O)CC1 + C[S] | 272.5 |
| C-S | CCC1CCC(=O)C([S])C1 + methyl radical ([CH3]) | 314.4 |
| C-H | CCC1CCC(=O)[C](SC)C1 + hydrogen atom ([H]) | 350.0 |
| C-C | ethyl radical ([CH2]C) + CSC1C[CH]CCC1=O | 369.7 |
| C-C | methyl radical ([CH3]) + [CH2]C1CCC(=O)C(SC)C1 | 374.5 |
| C-H | CCC1C[CH]C(=O)C(SC)C1 + hydrogen atom ([H]) | 382.2 |
| C-H | [CH2]SC1CC(CC)CCC1=O + hydrogen atom ([H]) | 394.9 |
| C-H | CCC1[CH]C(SC)C(=O)CC1 + hydrogen atom ([H]) | 408.5 |
| C-H | CC[C]1CCC(=O)C(SC)C1 + hydrogen atom ([H]) | 410.4 |
| C-H | CCC1[CH]CC(=O)C(SC)C1 + hydrogen atom ([H]) | 412.7 |
| C-H | C[CH]C1CCC(=O)C(SC)C1 + hydrogen atom ([H]) | 413.5 |
| C-H | [CH2]CC1CCC(=O)C(SC)C1 + hydrogen atom ([H]) | 424.1 |

### CCC1CCC(=O)C([N+](=O)[O-])C1

| bond | radicals formed | bond dissociation enthalpy (kJ/mol) |
| --- | --- | --- |
| C-N | CCC1C[CH]C(=O)CC1 + O=[N+][O-] | 210.5 |
| C-C | ethyl radical ([CH2]C) + O=C1CC[CH]CC1[N+](=O)[O-] | 370.2 |
| C-C | methyl radical ([CH3]) + [CH2]C1CCC(=O)C([N+](=O)[O-])C1 | 376.5 |
| C-H | CCC1C[CH]C(=O)C([N+](=O)[O-])C1 + hydrogen atom ([H]) | 381.6 |
| C-H | CCC1CCC(=O)[C]([N+](=O)[O-])C1 + hydrogen atom ([H]) | 392.4 |
| C-H | CC[C]1CCC(=O)C([N+](=O)[O-])C1 + hydrogen atom ([H]) | 410.9 |
| C-H | C[CH]C1CCC(=O)C([N+](=O)[O-])C1 + hydrogen atom ([H]) | 414.3 |
| C-H | CCC1[CH]C([N+](=O)[O-])C(=O)CC1 + hydrogen atom ([H]) | 415.0 |
| C-H | CCC1[CH]CC(=O)C([N+](=O)[O-])C1 + hydrogen atom ([H]) | 415.8 |
| C-H | [CH2]CC1CCC(=O)C([N+](=O)[O-])C1 + hydrogen atom ([H]) | 423.6 |

### CCC1CCC(=O)C(c2ccccc2)C1

| bond | radicals formed | bond dissociation enthalpy (kJ/mol) |
| --- | --- | --- |
| C-H | CCC1CCC(=O)[C](c2ccccc2)C1 + hydrogen atom ([H]) | 349.3 |
| C-C | ethyl radical ([CH2]C) + O=C1CC[CH]CC1c1ccccc1 | 368.3 |
| C-C | methyl radical ([CH3]) + [CH2]C1CCC(=O)C(c2ccccc2)C1 | 374.2 |
| C-H | CCC1C[CH]C(=O)C(c2ccccc2)C1 + hydrogen atom ([H]) | 383.4 |
| C-C | CCC1C[CH]C(=O)CC1 + phenyl radical ([c]1ccccc1) | 388.0 |
| C-H | CC[C]1CCC(=O)C(c2ccccc2)C1 + hydrogen atom ([H]) | 408.1 |
| C-H | CCC1[CH]C(c2ccccc2)C(=O)CC1 + hydrogen atom ([H]) | 412.4 |
| C-H | CCC1[CH]CC(=O)C(c2ccccc2)C1 + hydrogen atom ([H]) | 412.7 |
| C-H | C[CH]C1CCC(=O)C(c2ccccc2)C1 + hydrogen atom ([H]) | 412.9 |
| C-H | [CH2]CC1CCC(=O)C(c2ccccc2)C1 + hydrogen atom ([H]) | 422.5 |
| C-H | CCC1CCC(=O)C(c2[c]cccc2)C1 + hydrogen atom ([H]) | 467.3 |
| C-H | CCC1CCC(=O)C(c2c[c]ccc2)C1 + hydrogen atom ([H]) | 470.8 |
| C-H | CCC1CCC(=O)C(c2cc[c]cc2)C1 + hydrogen atom ([H]) | 471.9 |

### CCC1CCC(=O)CC1

| bond | radicals formed | bond dissociation enthalpy (kJ/mol) |
| --- | --- | --- |
| C-C | ethyl radical ([CH2]C) + O=C1CC[CH]CC1 | 368.5 |
| C-C | methyl radical ([CH3]) + [CH2]C1CCC(=O)CC1 | 373.9 |
| C-H | CCC1C[CH]C(=O)CC1 + hydrogen atom ([H]) | 381.7 |
| C-H | CC[C]1CCC(=O)CC1 + hydrogen atom ([H]) | 408.8 |
| C-H | CCC1[CH]CC(=O)CC1 + hydrogen atom ([H]) | 412.3 |
| C-H | C[CH]C1CCC(=O)CC1 + hydrogen atom ([H]) | 413.1 |
| C-H | [CH2]CC1CCC(=O)CC1 + hydrogen atom ([H]) | 422.4 |

### CN(C)C1CC(C(=O)O)CCC1=O

| bond | radicals formed | bond dissociation enthalpy (kJ/mol) |
| --- | --- | --- |
| C-N | C[N]C + O=C1[CH]CC(C(=O)O)CC1 | 293.8 |
| C-N | methyl radical ([CH3]) + C[N]C1CC(C(=O)O)CCC1=O | 323.7 |
| C-H | CN(C)[C]1CC(C(=O)O)CCC1=O + hydrogen atom ([H]) | 331.3 |
| C-H | CN(C)C1C[C](C(=O)O)CCC1=O + hydrogen atom ([H]) | 377.8 |
| C-C | CN(C)C1C[CH]CCC1=O + O=[C]O | 385.6 |
| C-H | CN(C)C1CC(C(=O)O)C[CH]C1=O + hydrogen atom ([H]) | 388.5 |
| C-H | [CH2]N(C)C1CC(C(=O)O)CCC1=O + hydrogen atom ([H]) | 394.9 |
| C-H | CN(C)C1[CH]C(C(=O)O)CCC1=O + hydrogen atom ([H]) | 414.0 |
| C-H | CN(C)C1CC(C(=O)O)[CH]CC1=O + hydrogen atom ([H]) | 421.6 |
| C-O | CN(C)C1CC([C]=O)CCC1=O + hydroxyl radical ([OH]) | 457.3 |
| O-H | CN(C)C1CC(C([O])=O)CCC1=O + hydrogen atom ([H]) | 463.9 |

### CN(C)C1CC(C(F)(F)F)CCC1=O

| bond | radicals formed | bond dissociation enthalpy (kJ/mol) |
| --- | --- | --- |
| C-N | C[N]C + O=C1[CH]CC(C(F)(F)F)CC1 | 288.6 |
| C-N | methyl radical ([CH3]) + C[N]C1CC(C(F)(F)F)CCC1=O | 316.7 |
| C-H | CN(C)[C]1CC(C(F)(F)F)CCC1=O + hydrogen atom ([H]) | 325.8 |
| C-H | CN(C)C1CC(C(F)(F)F)C[CH]C1=O + hydrogen atom ([H]) | 383.7 |
| C-H | [CH2]N(C)C1CC(C(F)(F)F)CCC1=O + hydrogen atom ([H]) | 388.5 |
| C-H | CN(C)C1[CH]C(C(F)(F)F)CCC1=O + hydrogen atom ([H]) | 406.6 |
| C-H | CN(C)C1C[C](C(F)(F)F)CCC1=O + hydrogen atom ([H]) | 411.9 |
| C-C | CN(C)C1C[CH]CCC1=O + F[C](F)F | 415.4 |
| C-H | CN(C)C1CC(C(F)(F)F)[CH]CC1=O + hydrogen atom ([H]) | 417.1 |
| C-F | CN(C)C1CC([C](F)F)CCC1=O + fluorine atom ([F]) | 534.7 |